## Calculated geometry (gas phase, Å, at the energy minimum)

19
C6H9NO3
C -0.534 -0.231 1.185
H -1.437 -0.486 -2.001
H 0.554 -2.086 1.184
H -1.432 1.742 0.948
C -0.555 1.229 -0.963
H -0.532 -0.083 2.258
N -1.838 -0.363 0.521
O -1.536 1.630 -1.925
C -0.835 0.402 -2.135
H 0.338 1.844 -0.964
C -1.079 0.886 0.385
H -2.590 -0.239 1.187
H 0.389 -1.349 -0.388
O 2.890 -1.386 0.489
H 3.725 -0.912 0.586
C 1.916 -0.508 0.802
H -0.141 0.411 -2.966
C 0.552 -1.126 0.666
O 2.146 0.626 1.132

Structure: O=C(O)C[C@@H]1N[C@@H]1[C@H]1CO1